**Vibrations, calculated (isolated molecules, harmonic)**

C1C[C@H]2CNCC[C@]23CCN[C@H]3C1, C11H20N2

Frequencies (harmonic, cm-1): 112, 143, 181, 197, 215, 258, 309, 327, 349, 382, 432, 437, 475, 521, 544, 581, 653, 682, 727, 788, 805, 830, 843, 855, 877, 904, 923, 927, 942, 970, 988, 1003, 1018, 1040, 1060, 1069, 1089, 1092, 1134, 1143, 1162, 1178, 1188, 1214, 1219, 1236, 1248, 1263, 1277, 1297, 1302, 1320, 1344, 1347, 1357, 1358, 1362, 1380, 1381, 1386, 1392, 1407, 1418, 1466, 1481, 1485, 1492, 1495, 1496, 1503, 1506, 1512, 1524, 2961, 2995, 3021, 3023, 3025, 3028, 3032, 3035, 3045, 3057, 3064, 3073, 3075, 3079, 3086, 3090, 3092, 3112, 3511, 3523
Zero-point energy: 192.6 kcal/mol
Entropy at 298.15 K (vibrations below 60 cm^-1 counted as 60): 416.1 J/(mol K)
Rotational constants (GHz): 1.111, 0.850, 0.606

C1C[C@H]2CNCC[C@]23CCN[C@@H]3C1, C11H20N2

Frequencies (harmonic, cm-1): 33, 133, 146, 187, 223, 267, 286, 335, 369, 402, 408, 447, 469, 519, 570, 601, 654, 693, 715, 785, 806, 821, 833, 862, 883, 910, 932, 946, 948, 976, 993, 1022, 1034, 1041, 1053, 1081, 1085, 1113, 1118, 1152, 1165, 1172, 1183, 1212, 1223, 1224, 1249, 1262, 1282, 1294, 1309, 1314, 1330, 1348, 1351, 1358, 1371, 1378, 1387, 1393, 1397, 1403, 1428, 1472, 1479, 1484, 1487, 1495, 1503, 1507, 1511, 1515, 1528, 2937, 2946, 2987, 2997, 3015, 3028, 3033, 3037, 3040, 3049, 3066, 3072, 3075, 3081, 3081, 3082, 3088, 3107, 3536, 3539
Zero-point energy: 192.5 kcal/mol
Entropy at 298.15 K (vibrations below 60 cm^-1 counted as 60): 422.7 J/(mol K)
Rotational constants (GHz): 1.178, 0.801, 0.639

C1C[C@H]2CNCC[C@@]23CCN[C@@H]3C1, C11H20N2

Frequencies (harmonic, cm-1): 124, 150, 162, 206, 231, 264, 276, 325, 346, 372, 439, 464, 486, 526, 560, 576, 616, 681, 738, 775, 786, 808, 849, 862, 875, 907, 921, 937, 962, 982, 991, 1006, 1013, 1038, 1039, 1066, 1096, 1121, 1141, 1148, 1160, 1172, 1195, 1203, 1222, 1235, 1252, 1264, 1275, 1281, 1306, 1319, 1326, 1346, 1350, 1358, 1360, 1365, 1372, 1390, 1400, 1428, 1432, 1485, 1489, 1491, 1494, 1497, 1505, 1509, 1511, 1521, 1523, 2947, 2981, 3013, 3031, 3035, 3038, 3041, 3046, 3052, 3062, 3064, 3071, 3081, 3088, 3090, 3103, 3104, 3124, 3498, 3506
Zero-point energy: 192.8 kcal/mol
Entropy at 298.15 K (vibrations below 60 cm^-1 counted as 60): 415.5 J/(mol K)
Rotational constants (GHz): 1.074, 0.852, 0.600

C1C[C@H]2CNCC[C@@]23NCO[C@H]3C1, C10H18N2O

Frequencies (harmonic, cm-1): 92, 129, 182, 191, 235, 272, 317, 324, 364, 388, 420, 450, 474, 518, 529, 587, 618, 724, 756, 807, 836, 845, 880, 894, 912, 920, 963, 971, 993, 1013, 1034, 1048, 1056, 1060, 1103, 1112, 1129, 1143, 1155, 1175, 1178, 1190, 1206, 1215, 1227, 1245, 1281, 1293, 1306, 1316, 1331, 1352, 1356, 1362, 1379, 1389, 1391, 1404, 1412, 1430, 1446, 1482, 1486, 1488, 1494, 1503, 1510, 1521, 1559, 2913, 2947, 3004, 3014, 3018, 3033, 3038, 3047, 3066, 3074, 3074, 3077, 3083, 3083, 3093, 3099, 3537, 3554
Zero-point energy: 177.4 kcal/mol
Entropy at 298.15 K (vibrations below 60 cm^-1 counted as 60): 415.4 J/(mol K)
Rotational constants (GHz): 1.215, 0.828, 0.595